Calculated positions (Å) and forces (kcal/mol/Å, ±0.2), one bond to hydrogen stretched or pressed. Atoms in the order of the SMILES, hydrogens last

molecule,bond,relaxed length (Å),length (Å),"force on H, away from its neighbour (kcal/mol/Å)",energy above the relaxed shape (kcal/mol)
CCC(F)CC,C6–H17,1.088,1.305,-92.2,12.3
COC(=O)[C@@H](C[SiH3])CC=O,Si7–H18,1.476,1.770,-66.6,12.1
C=CN[C@@H](C=C)COC,C4–H14,1.100,1.319,-82.5,11.2

# CCC(F)CC

C1: at (1.128, -0.202, 2.270); force (0.5, -0.1, -0.3)
C2: at (-0.020, 0.222, 1.367); force (-0.2, 0.1, -0.1)
C3: at (0.222, -0.117, -0.086); force (0.4, -0.9, -0.1)
F4: at (0.369, -1.507, -0.194); force (0.1, 0.8, 1.0)
C5: at (-0.896, 0.313, -1.008); force (0.6, -4.9, -0.8)
C6: at (-0.622, -0.026, -2.465); force (8.4, -77.3, -8.5)
H7: at (2.054, 0.294, 1.977); force (-0.2, -0.2, 0.1)
H8: at (1.289, -1.277, 2.209); force (-0.1, 0.4, 0.0)
H9: at (0.925, 0.054, 3.307); force (-0.1, 0.0, 0.2)
H10: at (-0.178, 1.301, 1.436); force (0.1, -0.1, 0.1)
H11: at (-0.949, -0.258, 1.680); force (-0.2, -0.1, 0.0)
H12: at (1.172, 0.309, -0.421); force (-0.1, -0.1, 0.0)
H13: at (-1.028, 1.391, -0.890); force (0.2, 0.2, -1.2)
H14: at (-1.820, -0.161, -0.672); force (0.0, 0.1, 0.1)
H15: at (-1.437, 0.306, -3.105); force (0.0, -4.5, -0.5)
H16: at (0.293, 0.456, -2.810); force (0.6, -4.4, -0.3)
H17: at (-0.479, -1.314, -2.620); force (-10.0, 91.1, 10.4)

# COC(=O)[C@@H](C[SiH3])CC=O

C1: at (1.045, -2.711, -0.304); force (-0.6, -0.1, -0.5)
O2: at (1.038, -1.283, -0.206); force (-1.2, 1.1, 0.6)
C3: at (-0.061, -0.769, 0.364); force (1.4, -1.1, -0.6)
O4: at (-0.978, -1.433, 0.776); force (-0.3, 0.3, 0.1)
C5: at (-0.029, 0.742, 0.341); force (0.4, 0.0, 0.4)
C6: at (-0.659, 1.237, -0.971); force (3.5, 1.5, 0.4)
Si7: at (0.125, 0.630, -2.568); force (58.9, 9.8, 0.5)
C8: at (-0.768, 1.286, 1.551); force (-0.1, -0.3, -0.7)
C9: at (-0.137, 0.892, 2.855); force (-0.2, 0.2, 0.9)
O10: at (0.864, 0.221, 2.941); force (0.2, -0.1, -0.3)
H11: at (1.999, -2.966, -0.748); force (0.5, -0.2, -0.2)
H12: at (0.225, -3.047, -0.935); force (0.1, 0.0, 0.3)
H13: at (0.946, -3.154, 0.682); force (0.0, -0.2, 0.4)
H14: at (1.018, 1.043, 0.380); force (-0.2, 0.1, -0.3)
H15: at (-1.720, 0.972, -0.984); force (-0.5, -0.8, -0.9)
H16: at (-0.616, 2.331, -0.985); force (-0.1, -0.7, 0.0)
H17: at (-0.477, 1.385, -3.686); force (2.1, 0.1, 0.3)
H18: at (1.872, 0.917, -2.554); force (-65.7, -10.6, -0.5)
H19: at (-0.135, -0.807, -2.786); force (2.0, 0.7, 0.1)
H20: at (-1.801, 0.929, 1.559); force (-0.4, -0.2, 0.2)
H21: at (-0.818, 2.378, 1.514); force (0.1, 0.4, 0.1)
H22: at (-0.644, 1.258, 3.765); force (0.0, 0.0, -0.3)

# C=CN[C@@H](C=C)COC

C1: at (2.882, -0.230, 0.926); force (0.0, 0.4, -0.3)
C2: at (1.754, -0.846, 1.301); force (1.3, -1.5, 0.5)
N3: at (0.510, -0.762, 0.688); force (0.0, 9.1, -3.9)
C4: at (0.240, 0.329, -0.223); force (26.4, 53.2, 26.9)
C5: at (0.799, 0.112, -1.604); force (1.4, 6.0, 3.5)
C6: at (1.305, -1.036, -2.045); force (0.4, -1.0, 0.2)
C7: at (-1.265, 0.493, -0.340); force (2.9, 5.0, 2.6)
O8: at (-1.798, 0.741, 0.942); force (-1.0, -0.4, 0.1)
C9: at (-3.204, 0.845, 0.906); force (0.2, 0.1, 0.2)
H10: at (2.930, 0.430, 0.074); force (-0.1, -0.3, 0.1)
H11: at (3.789, -0.414, 1.479); force (0.0, 0.1, 0.3)
H12: at (1.764, -1.519, 2.148); force (0.0, 0.1, -0.1)
H13: at (-0.247, -0.885, 1.342); force (-0.3, 0.8, 0.3)
H14: at (0.737, 1.452, 0.258); force (-31.0, -70.0, -30.7)
H15: at (0.749, 0.973, -2.262); force (-0.3, -0.5, 0.3)
H16: at (1.672, -1.127, -3.058); force (-0.5, -0.1, 0.4)
H17: at (1.374, -1.895, -1.393); force (0.4, 0.1, -0.2)
H18: at (-1.695, -0.424, -0.759); force (0.5, -0.5, 0.0)
H19: at (-1.494, 1.322, -1.018); force (0.0, -0.4, -0.1)
H20: at (-3.543, 1.039, 1.919); force (0.3, -0.1, -0.3)
H21: at (-3.520, 1.666, 0.256); force (0.0, 0.2, 0.1)
H22: at (-3.657, -0.081, 0.543); force (-0.3, -0.4, -0.1)